Conformers (computed, isolated molecules, atoms numbered as in the SMILES, hydrogens last, machine-learned potential, ±0.4 kJ/mol):

**CS[C@H]1CS[C@@H](C#Cc2ccc(NC(C)=O)cc2)[C@H]1/C=N\O**

conformer: shape | ΔE (kJ/mol)
1: C1-S2-C3-C4 170°; C11-C12-N13-C14 1°; C12-N13-C14-C15 178°; C6-C19-C20-N21 -137°; C20-N21-O22-H40 178° | 0.00
2: C1-S2-C3-C4 64°; C11-C12-N13-C14 2°; C12-N13-C14-C15 177°; C6-C19-C20-N21 -140°; C20-N21-O22-H40 -180° | 4.85
3: C1-S2-C3-C4 63°; C11-C12-N13-C14 180°; C12-N13-C14-C15 -180°; C6-C19-C20-N21 -139°; C20-N21-O22-H40 180° | 5.15
4: C1-S2-C3-C4 63°; C11-C12-N13-C14 178°; C12-N13-C14-C15 -178°; C6-C19-C20-N21 -138°; C20-N21-O22-H40 180° | 5.42
5: C1-S2-C3-C4 81°; C11-C12-N13-C14 -178°; C12-N13-C14-C15 177°; C6-C19-C20-N21 -77°; C20-N21-O22-H40 -179° | 5.56

**N#C[C@H](O)/C=C/C(=O)Br**

1: C2-C3-O4-H11 -64°; C2-C3-C5-C6 1°; C5-C6-C7-O8 -179° | 0.00
2: C2-C3-O4-H11 58°; C2-C3-C5-C6 124°; C5-C6-C7-O8 178° | 0.68
3: C2-C3-O4-H11 57°; C2-C3-C5-C6 124°; C5-C6-C7-O8 -3° | 2.20
4: C2-C3-O4-H11 63°; C2-C3-C5-C6 -7°; C5-C6-C7-O8 3° | 4.05
5: C2-C3-O4-H11 54°; C2-C3-C5-C6 -114°; C5-C6-C7-O8 179° | 5.53

**N#C[C@H](O)/C=C\C(=O)Br**

1: C2-C3-O4-H11 162°; C2-C3-C5-C6 -164°; C5-C6-C7-O8 -16°; hydrogen bond O4-H···O8 2.10 Å | 0.00
2: C2-C3-O4-H11 61°; C2-C3-C5-C6 -81°; C5-C6-C7-O8 7° | 0.79
3: C2-C3-O4-H11 -59°; C2-C3-C5-C6 64°; C5-C6-C7-O8 19°; hydrogen bond O4-H···O8 1.93 Å | 1.52
4: C2-C3-O4-H11 61°; C2-C3-C5-C6 -99°; C5-C6-C7-O8 -149° | 14.70

**CN/C(=C(/C)O)[C@H]1CN[C@H](SC)C1**

1: C1-N2-C3-C4 -88°; C3-C4-O6-H21 -10°; N2-C3-C7-C8 -52°; N9-C10-S11-C12 -58° | 0.00
2: C1-N2-C3-C4 -88°; C3-C4-O6-H21 -10°; N2-C3-C7-C8 -54°; N9-C10-S11-C12 -60° | 0.03
3: C1-N2-C3-C4 111°; C3-C4-O6-H21 3°; N2-C3-C7-C8 -32°; N9-C10-S11-C12 -58° | 2.25
4: C1-N2-C3-C4 88°; C3-C4-O6-H21 10°; N2-C3-C7-C8 -68°; N9-C10-S11-C12 66° | 3.31
5: C1-N2-C3-C4 -88°; C3-C4-O6-H21 -10°; N2-C3-C7-C8 -51°; N9-C10-S11-C12 -72° | 6.70

**CN/C(=C(/C)O)[C@H]1CN[C@@H](SC)C1**

1: C1-N2-C3-C4 -83°; C3-C4-O6-H21 -12°; N2-C3-C7-C8 -56°; N9-C10-S11-C12 -59° | 0.00
2: C1-N2-C3-C4 -82°; C3-C4-O6-H21 -12°; N2-C3-C7-C8 -58°; N9-C10-S11-C12 -171° | 0.88
3: C1-N2-C3-C4 88°; C3-C4-O6-H21 10°; N2-C3-C7-C8 -68°; N9-C10-S11-C12 -69° | 10.51
4: C1-N2-C3-C4 88°; C3-C4-O6-H21 10°; N2-C3-C7-C8 -69°; N9-C10-S11-C12 60° | 10.67
5: C1-N2-C3-C4 -89°; C3-C4-O6-H21 -9°; N2-C3-C7-C8 -51°; N9-C10-S11-C12 60° | 11.25

**CN/C(=C(\C)O)[C@H]1CN[C@@H](SC)C1**

1: C1-N2-C3-C4 69°; C3-C4-O6-H21 8°; N2-C3-C7-C8 -53°; N9-C10-S11-C12 58°; hydrogen bond N2-H···N9 2.29 Å | 0.00
2: C1-N2-C3-C4 -74°; C3-C4-O6-H21 -4°; N2-C3-C7-C8 -59°; N9-C10-S11-C12 -56° | 0.88
3: C1-N2-C3-C4 -112°; C3-C4-O6-H21 -177°; N2-C3-C7-C8 130°; N9-C10-S11-C12 -66° | 5.01
4: C1-N2-C3-C4 -106°; C3-C4-O6-H21 0°; N2-C3-C7-C8 -99°; N9-C10-S11-C12 -176° | 5.64
5: C1-N2-C3-C4 -108°; C3-C4-O6-H21 0°; N2-C3-C7-C8 -86°; N9-C10-S11-C12 60° | 5.87